**Calculated conformers (isolated molecules, atoms numbered as in the SMILES, hydrogens last, machine-learned potential, ±0.004 eV)**

**N#CCC[C@@](N)(O)c1ccc(Cl)cc1**

| conformer | shape | relative energy (eV) |
| --- | --- | --- |
| 1 | C2-C3-C4-C5 178°; C3-C4-C5-N6 -178°; C4-C5-N6-H19 64°; C4-C5-O7-H21 -177°; C4-C5-C8-C9 78° | 0.000 |
| 2 | C2-C3-C4-C5 58°; C3-C4-C5-N6 166°; C4-C5-N6-H19 65°; C4-C5-O7-H21 51°; C4-C5-C8-C9 -110° | 0.025 |
| 3 | C2-C3-C4-C5 63°; C3-C4-C5-N6 -77°; C4-C5-N6-H19 62°; C4-C5-O7-H21 179°; C4-C5-C8-C9 88° | 0.026 |
| 4 | C2-C3-C4-C5 79°; C3-C4-C5-N6 -174°; C4-C5-N6-H19 61°; C4-C5-O7-H21 -47°; C4-C5-C8-C9 -104° | 0.037 |
| 5 | C2-C3-C4-C5 -60°; C3-C4-C5-N6 76°; C4-C5-N6-H19 55°; C4-C5-O7-H21 -170°; C4-C5-C8-C9 108° | 0.066 |

**N#Cc1ccc([C@@](N)(O)CC(N)=O)cc1**

| conformer | shape | relative energy (eV) |
| --- | --- | --- |
| 1 | C5-C6-C7-N8 42°; C6-C7-N8-H18 59°; C6-C7-O9-H20 172°; C6-C7-C10-C11 180°; C7-C10-C11-N12 -158°; hydrogen bond O9-H···O13 1.96 Å | 0.000 |
| 2 | C5-C6-C7-N8 45°; C6-C7-N8-H18 58°; C6-C7-O9-H20 84°; C6-C7-C10-C11 -63°; C7-C10-C11-N12 133°; hydrogen bond O9-H···O13 1.85 Å | 0.022 |
| 3 | C5-C6-C7-N8 38°; C6-C7-N8-H18 38°; C6-C7-O9-H20 -156°; C6-C7-C10-C11 60°; C7-C10-C11-N12 -124°; hydrogen bond N8-H···O13 2.09 Å | 0.118 |